Calculated conformers (gas phase, atoms numbered as in the SMILES, hydrogens last, ±0.1 kcal/mol)

**C/C(=C/c1ccc(F)cc1)S(C)(=O)=O**

| conformer | shape | energy above the lowest (kcal/mol) |
| --- | --- | --- |
| 1 | C2-C3-C4-C5 48°; C1-C2-S11-C12 -130° | 0.00 |
| 2 | C2-C3-C4-C5 -44°; C1-C2-S11-C12 41° | 1.91 |

**N#Cc1cnc(OCN[C@H]2CN[C@H](NN)C2)c(CCl)n1**

| conformer | shape | energy above the lowest (kcal/mol) |
| --- | --- | --- |
| 1 | N5-C6-O7-C8 -7°; C6-O7-C8-N9 -68°; O7-C8-N9-C10 -56°; C8-N9-C10-C11 167°; N12-C13-N14-N15 56° | 0.00 |
| 2 | N5-C6-O7-C8 -1°; C6-O7-C8-N9 177°; O7-C8-N9-C10 -62°; C8-N9-C10-C11 177°; N12-C13-N14-N15 70° | 0.00 |
| 3 | N5-C6-O7-C8 -7°; C6-O7-C8-N9 -177°; O7-C8-N9-C10 61°; C8-N9-C10-C11 151°; N12-C13-N14-N15 47°; hydrogen bond N15-H···N12 2.30 Å | 0.23 |
| 4 | N5-C6-O7-C8 -1°; C6-O7-C8-N9 -72°; O7-C8-N9-C10 -60°; C8-N9-C10-C11 73°; N12-C13-N14-N15 55° | 0.87 |
| 5 | N5-C6-O7-C8 0°; C6-O7-C8-N9 178°; O7-C8-N9-C10 -62°; C8-N9-C10-C11 -178°; N12-C13-N14-N15 -48° | 2.50 |

**COc1cccc(C(N)=O)c1**

| conformer | shape | energy above the lowest (kcal/mol) |
| --- | --- | --- |
| 1 | C1-O2-C3-C4 -179°; C6-C7-C8-N9 -19°; C7-C8-N9-H18 -172° | 0.00 |
| 2 | C1-O2-C3-C4 0°; C6-C7-C8-N9 162°; C7-C8-N9-H18 -172° | 0.79 |
| 3 | C1-O2-C3-C4 1°; C6-C7-C8-N9 21°; C7-C8-N9-H18 171° | 0.94 |
| 4 | C1-O2-C3-C4 -178°; C6-C7-C8-N9 -157°; C7-C8-N9-H18 25° | 1.03 |

**CC(C)CNc1cccc(N)c1**

| conformer | shape | energy above the lowest (kcal/mol) |
| --- | --- | --- |
| 1 | C1-C2-C4-N5 175°; C2-C4-N5-C6 -63°; C4-N5-C6-C7 159°; C9-C10-N11-H26 155° | 0.00 |
| 2 | C1-C2-C4-N5 176°; C2-C4-N5-C6 -64°; C4-N5-C6-C7 -23°; C9-C10-N11-H26 -156° | 0.11 |
| 3 | C1-C2-C4-N5 64°; C2-C4-N5-C6 176°; C4-N5-C6-C7 20°; C9-C10-N11-H26 156° | 0.42 |
| 4 | C1-C2-C4-N5 173°; C2-C4-N5-C6 -90°; C4-N5-C6-C7 16°; C9-C10-N11-H26 155° | 0.50 |
| 5 | C1-C2-C4-N5 172°; C2-C4-N5-C6 174°; C4-N5-C6-C7 -165°; C9-C10-N11-H26 -26° | 0.56 |